Vibrations of C#CN(O)[C@H](Cl)[Si@](C)(CN(C)C)c1ccccn1, C12H18ClN3OSi (calculated, gas phase, harmonic):

Harmonic vibrations (cm^-1): 36, 43, 47, 52, 70, 92, 104, 122, 127, 148, 159, 165, 189, 199, 210, 216, 248, 269, 279, 290, 348, 354, 383, 400, 423, 442, 452, 479, 499, 543, 577, 630, 637, 680, 681, 723, 740, 750, 765, 770, 792, 821, 826, 844, 857, 875, 918, 986, 1017, 1019, 1062, 1069, 1071, 1093, 1111, 1119, 1149, 1157, 1162, 1178, 1189, 1231, 1253, 1276, 1291, 1298, 1304, 1324, 1331, 1443, 1451, 1456, 1457, 1464, 1477, 1490, 1492, 1502, 1505, 1515, 1547, 1609, 1628, 2190, 2932, 2938, 2944, 3034, 3067, 3074, 3075, 3102, 3114, 3119, 3124, 3125, 3178, 3184, 3198, 3214, 3371, 3474
Zero-point energy: 750.4 kJ/mol
Entropy at 298.15 K (vibrations below 60 cm^-1 counted as 60): 621.9 J/(mol K)
Rotational constants (GHz): 0.376, 0.318, 0.215